Bonds broken and formed (calculated, isolated molecules, 298.15 K, bond dissociation enthalpies in kJ/mol, ±2 kJ/mol)

OCC1CCCC(F)C1 + ClCl -> OCC1CCC(Cl)C(F)C1 + Cl: ΔH -127.4 kJ/mol
  broken: C-H in OCC1CCCC(F)C1 419.1, Cl-Cl in ClCl 242.0
  formed: C-Cl in OCC1CCC(Cl)C(F)C1 357.4, H-Cl in Cl 431.1

OCC1CCCC(S)C1 + N -> NC1CCCC(CO)C1 + S: ΔH 18.7 kJ/mol
  broken: C-S in OCC1CCCC(S)C1 314.0, N-H in N 448.6
  formed: C-N in NC1CCCC(CO)C1 363.4, S-H in S 380.5

SC1CCCC(Br)C1 + ClCl -> Cl + SC1CCCC(Cl)(Br)C1: ΔH -119.0 kJ/mol
  broken: H-C in SC1CCCC(Br)C1 407.8, Cl-Cl in ClCl 242.0
  formed: H-Cl in Cl 431.1, C-Cl in SC1CCCC(Cl)(Br)C1 337.7